Calculated proton affinities (gas phase, 298.15 K, ±0.02 eV)

**CC(=O)C(O)C(F)F**

ion formed	atom	proton affinity (eV)
CC(=[OH+])C(O)C(F)F	O	8.281

**CNc1cnco1**

ion formed	atom	proton affinity (eV)
CNc1c[nH+]co1	N	9.525
C[NH2+]c1cnco1	N	8.813

**O=C1CCCN1S**

ion formed	atom	proton affinity (eV)
[OH+]=C1CCCN1S	O	9.220

**COc1ccc(-c2ccc(N)cc2)s1**

ion formed	atom	proton affinity (eV)
COc1ccc(-c2ccc([NH3+])cc2)s1	N	9.274
C[OH+]c1ccc(-c2ccc(N)cc2)s1	O	8.141

**C=CC1CC(=O)N(C(F)(F)F)C1**

ion formed	atom	proton affinity (eV)
C=CC1CC(=[OH+])N(C(F)(F)F)C1	O	8.758

**CC(=O)CS(=O)(=O)NCN(C)C**

ion formed	atom	proton affinity (eV)
CC(=O)CS(=O)(=O)NC[NH+](C)C	N	10.090
CC(=[OH+])CS(=O)(=O)NCN(C)C	O	8.506